# Reaction enthalpies from bond strengths, calculated (isolated molecules, 298.15 K, bond dissociation enthalpies in kJ/mol, ±2 kJ/mol)

NC(CC(F)F)C(=O)O + Cl -> NC(CCl)C(=O)O + FCF: ΔH 53.5 kJ/mol
  broken: C-C in NC(CC(F)F)C(=O)O 403.8, Cl-H in Cl 431.1
  formed: C-Cl in NC(CCl)C(=O)O 356.3, C-H in FCF 425.1

CC1CC(C=NO)N1 + N -> NC=NO + CC1CCN1: ΔH 13.5 kJ/mol
  broken: C-C in CC1CC(C=NO)N1 390.8, N-H in N 448.6
  formed: C-N in NC=NO 432.7, C-H in CC1CCN1 393.2

CN(C)CC(O)CCO + N -> NC(O)CCO + CN(C)C: ΔH 24.1 kJ/mol
  broken: C-C in CN(C)CC(O)CCO 331.0, N-H in N 448.6
  formed: C-N in NC(O)CCO 368.7, C-H in CN(C)C 386.8

Cn1cccn1 + ClCl -> Cn1cc(Cl)cn1 + Cl: ΔH -108.1 kJ/mol
  broken: C-H in Cn1cccn1 504.2, Cl-Cl in ClCl 242.0
  formed: C-Cl in Cn1cc(Cl)cn1 423.2, H-Cl in Cl 431.1

FCCBr + OO -> OCF + OCBr: ΔH -241.6 kJ/mol
  broken: C-C in FCCBr 377.8, O-O in OO 209.5
  formed: C-O in OCF 431.5, C-O in OCBr 397.4

CS(=O)CC(S)CC=O + OO -> O=CCC(O)S + CS(=O)CO: ΔH -219.8 kJ/mol
  broken: C-C in CS(=O)CC(S)CC=O 351.5, O-O in OO 209.5
  formed: C-O in O=CCC(O)S 379.1, C-O in CS(=O)CO 401.7